Geometry and vibrations, calculated (gas phase, Å, at the energy minimum):

NC=S, CH3NS:

6
NC=S CH3NS
S 1.1254 1.2375 1.1148
N -0.1806 -0.2020 -0.6806
H -0.4813 -0.5179 1.3004
C 0.0816 0.0938 0.5993
H 0.2905 0.3084 -1.4069
H -0.8357 -0.9199 -0.9269

Vibrational wavenumbers, cm⁻¹: 330, 434, 623, 894, 963, 1144, 1312, 1468, 1643, 3116, 3583, 3727
Zero-point energy: 115 kJ/mol
Entropy at 298.15 K (vibrations below 60 cm^-1 counted as 60): 266.4 J/(mol K)
Rotational constants (GHz): 62.495, 6.129, 5.581

C[Si](C)(C)[C@H](N)[C@H]1C[C@@H](C#N)Cc2ncncc21, C13H20N4Si:

38
C[Si](C)(C)[C@H](N)[C@H]1C[C@@H](C#N)Cc2ncncc21 C13H20N4Si
H 1.6349 0.0911 2.7189
C -2.7125 0.7185 -0.9048
H 1.2154 -2.6170 1.1839
H -0.2981 -0.8572 1.7259
H -0.6589 0.8361 1.4306
H 4.8264 -0.5966 0.0116
C 3.9571 -0.2332 -0.5382
C -1.2210 0.3300 -2.6862
C 0.9700 0.2162 -0.6130
C 2.5073 0.2678 2.0902
H 1.9832 -2.8612 -0.3856
H 0.4427 2.1416 -1.1510
C -2.3692 -0.4341 1.2775
H 4.0865 0.8348 -0.7151
N -2.9774 -0.4060 3.8262
H 2.6474 1.3456 1.9940
N 1.0890 1.6725 -0.5279
H -0.2942 -0.0455 -3.1036
H -0.3982 -1.4308 -0.5707
C 2.0997 -2.3837 0.5892
C -1.4666 0.2426 -1.3161
N -2.0757 0.8599 -3.5584
N -3.5845 1.2627 -1.7631
C -2.7209 -0.4318 2.6988
H 0.9061 2.0094 0.4075
H -3.9181 1.7642 -3.7268
C -3.1646 0.6303 0.5240
C -0.4470 -0.3551 -0.3637
C -3.2158 1.3155 -3.0373
C -0.8718 -0.1817 1.0926
H 3.3777 -0.1236 2.6200
Si 2.3827 -0.5428 0.4096
H 1.2465 -0.0517 -1.6387
H -2.6194 -1.4211 0.8790
H 2.9554 -2.8503 1.0802
H 3.9412 -0.7354 -1.5066
H -4.2325 0.4214 0.5378
H -3.0227 1.5988 1.0094

Vibrational wavenumbers, cm⁻¹: 30, 46, 57, 74, 92, 117, 127, 144, 152, 158, 163, 175, 189, 207, 214, 230, 265, 284, 296, 313, 343, 357, 397, 428, 440, 504, 531, 549, 605, 617, 624, 651, 681, 699, 705, 719, 749, 766, 772, 791, 823, 862, 866, 873, 885, 890, 927, 950, 968, 999, 1010, 1046, 1082, 1098, 1118, 1133, 1147, 1166, 1206, 1208, 1254, 1265, 1282, 1288, 1290, 1292, 1296, 1300, 1328, 1333, 1362, 1375, 1392, 1406, 1439, 1457, 1460, 1463, 1469, 1473, 1477, 1480, 1486, 1497, 1598, 1622, 1661, 2293, 3002, 3015, 3024, 3028, 3029, 3033, 3042, 3052, 3103, 3104, 3106, 3109, 3110, 3116, 3120, 3120, 3164, 3193, 3489, 3582
Zero-point energy: 828 kJ/mol
Entropy at 298.15 K (vibrations below 60 cm^-1 counted as 60): 600.5 J/(mol K)
Rotational constants (GHz): 0.482, 0.291, 0.203